Reaction energies (computed, isolated molecules, 298.15 K, from a machine-learned potential, ±3 kJ/mol)

| reaction | type | reaction enthalpy (kJ/mol) | ΔG (kJ/mol) |
| --- | --- | --- | --- |
| O=C1OC(CO)CC1C(F)(F)F ⇌ O=CC1CC(C(F)(F)F)C(=O)O1 + [H][H] | loss of hydrogen from the alcohol | 94.8 | 56.7 |
| O=C1OC(CO)CC1C(F)(F)F + C ⇌ CC1CC(C(F)(F)F)C(=O)O1 + CO | exchange of groups with methane | 25.1 | 15.8 |
| O=C1OC(CO)CC1C(F)(F)F + ClCl ⇌ O=C1OC(CO)C(Cl)C1C(F)(F)F + Cl | chlorination of a saturated carbon | -105.9 | -103.5 |
| O=C1OC(CO)CC1C(F)(F)F + ClCl ⇌ O=C1OC(C(O)Cl)CC1C(F)(F)F + Cl | chlorination of a saturated carbon | -135.2 | -130.9 |
| CC(=O)CC(=O)NCc1ccc(C#N)cc1 + O ⇌ CC(O)(O)CC(=O)NCc1ccc(C#N)cc1 | hydration of the carbonyl group | -31.9 | 19.7 |
| CC(=O)CC(=O)NCc1ccc(C#N)cc1 + ClCl ⇌ N#Cc1ccc(CNC(=O)CC(=O)CCl)cc1 + Cl | chlorination of a saturated carbon | -96.8 | -93.1 |
| CC(=O)CC(=O)NCc1ccc(C#N)cc1 + O ⇌ CC(=O)CC(=O)NCc1ccc(C(N)=O)cc1 | addition of water to the C≡N bond | -71.8 | -24.4 |
| CC(=O)CC(=O)NCc1ccc(C#N)cc1 + [H][H] ⇌ CC(O)CC(=O)NCc1ccc(C#N)cc1 | hydrogenation of the C=O bond | -62.6 | -23.0 |
| C#CCCOS(=O)(=O)O + O ⇌ C#CCCO + O=S(=O)(O)O | hydrolysis of the sulfonate or sulfate | 15.4 | 11.6 |
| C#CCCOS(=O)(=O)O + C ⇌ C#C + CCCOS(=O)(=O)O | exchange of groups with methane | 23.0 | 23.3 |
| C#CCCOS(=O)(=O)O + C ⇌ C#CC + CCOS(=O)(=O)O | exchange of groups with methane | 2.1 | -3.7 |
| C#CCCOS(=O)(=O)O + ClCl ⇌ C#CC(Cl)COS(=O)(=O)O + Cl | chlorination of a saturated carbon | -105.2 | -101.1 |